# Bond lengths and angles of N#COC(=O)c1ccc[nH]1 (computed, isolated molecules, atoms numbered as in the SMILES, hydrogens last)

bond	length (Å)
N1#C2	1.158
C2-O3	1.302
O3-C4	1.413
C4=O5	1.193
C4-C6	1.437
C6:C7	1.384
C7:C8	1.408
C8:C9	1.383
C9:N10	1.355
N10:C6	1.370

angle	value (degrees)
N1-C2-O3	176.1
C2-O3-C4	115.1
O3-C4-O5	122.0
O3-C4-C6	109.9
O5-C4-C6	128.1
C4-C6-C7	132.9
C4-C6-N10	119.0
C7-C6-N10	108.1
C6-C7-C8	106.9
C7-C8-C9	107.4
C8-C9-N10	108.3
C9-N10-C6	109.3